# Calculated deprotonation enthalpies (isolated molecules, 298.15 K, from a machine-learned potential, ±2 kJ/mol)

## CC(=O)Cc1cc(C(C)(C)C)n[nH]1

| ion formed | atom | deprotonation enthalpy (kJ/mol) |
| --- | --- | --- |
| CC(=O)[CH-]c1cc(C(C)(C)C)n[nH]1 | C | 1423.3 |
| CC(=O)Cc1cc(C(C)(C)C)n[n-]1 | N | 1444.5 |
| [CH2-]C(=O)Cc1cc(C(C)(C)C)n[nH]1 | C | 1471.0 |

## CC(=O)Cc1cc(C)n[nH]1

| ion formed | atom | deprotonation enthalpy (kJ/mol) |
| --- | --- | --- |
| CC(=O)[CH-]c1cc(C)n[nH]1 | C | 1428.1 |
| CC(=O)Cc1cc(C)n[n-]1 | N | 1454.1 |
| [CH2-]C(=O)Cc1cc(C)n[nH]1 | C | 1475.0 |

## CC(=O)Cc1cc(C2CC2)[nH]n1

| ion formed | atom | deprotonation enthalpy (kJ/mol) |
| --- | --- | --- |
| CC(=O)Cc1cc(C2CC2)[n-]n1 | N | 1443.8 |
| CC(=O)[CH-]c1cc(C2CC2)[nH]n1 | C | 1488.2 |
| [CH2-]C(=O)Cc1cc(C2CC2)[nH]n1 | C | 1531.9 |

## CC(=O)Cc1cc(CCO)[nH]n1

| ion formed | atom | deprotonation enthalpy (kJ/mol) |
| --- | --- | --- |
| CC(=O)Cc1cc(CCO)[n-]n1 | N | 1430.6 |
| CC(=O)[CH-]c1cc(CCO)[nH]n1 | C | 1516.6 |
| [CH2-]C(=O)Cc1cc(CCO)[nH]n1 | C | 1526.1 |